**Isomers (calculated, isolated molecules, 298.15 K)**

C10H11N3 (±0.6 kcal/mol):

isomer                       relative enthalpy (kcal/mol)
CN(C)c1ncnc2ccccc12          0.0
CC(C)c1cncc2ncncc12          0.8
C[C@@H](c1ccccc1)c1nnc[nH]1  5.4
Cc1c(CN)ccc2nnccc12          20.4
CN(C)c1ccc2ccnnc2c1          29.1

C7H11F3O2 (±0.5 kcal/mol):

isomer                        relative enthalpy (kcal/mol)
CC(C)CC(=O)[C@@H](O)C(F)(F)F  0.0
FC(F)(F)O[C@@H]1CCCCCO1       3.1
CCO[C@@H]1CC[C@H]1OC(F)(F)F   24.0
C=CCCOCOCC(F)(F)F             33.0

C6H9ClO3 (±0.2 kcal/mol):

isomer                        relative enthalpy (kcal/mol)
O=C(C[C@@H]1CO1)C[C@H](O)Cl   0.0
O=C(C[C@@H]1CO1)C[C@@H](O)Cl  0.1